Bonds broken and formed, calculated (isolated molecules, 298.15 K, bond dissociation enthalpies in kcal/mol, machine-learned potential, ±0.7 kcal/mol):

CS(=O)(=O)c1cccc(NC(=O)CC(N)=O)c1 + ClCl → Cl + CS(=O)(=O)c1cccc(NC(=O)C(Cl)C(N)=O)c1
Broken: H-C in CS(=O)(=O)c1cccc(NC(=O)CC(N)=O)c1 92.7, Cl-Cl in ClCl 57.8
Formed: H-Cl in Cl 103.0, C-Cl in CS(=O)(=O)c1cccc(NC(=O)C(Cl)C(N)=O)c1 71.8
ΔH = 150.5 - 174.8 = -24.3 kcal/mol

CS(=O)(=O)c1cccc(NC(=O)CC=O)c1 + N → CS(=O)(=O)c1cccc(NC(=O)CN)c1 + C=O
Broken: C-C in CS(=O)(=O)c1cccc(NC(=O)CC=O)c1 80.6, N-H in N 107.2
Formed: C-N in CS(=O)(=O)c1cccc(NC(=O)CN)c1 85.5, C-H in C=O 88.1
ΔH = 187.8 - 173.6 = 14.2 kcal/mol